## Calculated bond strengths of C=COCC(=C)c1ccccc1 (isolated molecules, 298.15 K, ±0.5 kcal/mol)

bond: radicals formed | bond dissociation enthalpy (kcal/mol)
- C-C: C=[C]COC=C + [c]1ccccc1 | 114.1
- C-H: C=COCC(=C)c1cc[c]cc1 + [H] | 112.9
- C-H: [CH]=COCC(=C)c1ccccc1 + [H] | 112.9
- C-H: C=COCC(=C)c1c[c]ccc1 + [H] | 112.6
- C-H: [CH]=C(COC=C)c1ccccc1 + [H] | 112.5
- C-H: C=COCC(=C)c1[c]cccc1 + [H] | 111.4
- C-H: C=[C]OCC(=C)c1ccccc1 + [H] | 110.1
- C-O: [CH]=C + C=C(C[O])c1ccccc1 | 101.3
- C-C: [CH2]OC=C + C=[C]c1ccccc1 | 90.8
- C-H: C=CO[CH]C(=C)c1ccccc1 + [H] | 83.6
- C-O: C=C[O] + [CH2]C(=C)c1ccccc1 | 51.2